## Bonds broken and formed (computed, isolated molecules, 298.15 K, bond dissociation enthalpies in kJ/mol, machine-learned potential, ±3 kJ/mol)

CC(=O)NN1CCOC(c2ccccc2)C1 + chloromethane, CCl -> N-methylacetamide, CNC(C)=O + ClN1CCOC(c2ccccc2)C1; broken N-N in CC(=O)NN1CCOC(c2ccccc2)C1 299.3, C-Cl in chloromethane, CCl 349.7; formed N-C in N-methylacetamide, CNC(C)=O 394.4, N-Cl in ClN1CCOC(c2ccccc2)C1 237.8; ΔH 649.0 - 632.2 = 16.8 kJ/mol